Computed bonds broken and formed (isolated molecules, 298.15 K, bond dissociation enthalpies in kJ/mol, ±1.9 kJ/mol):

FCc1cc[nH]n1 + O → OCc1cc[nH]n1 + F: ΔH -4 kJ/mol
  broken: C-F in FCc1cc[nH]n1 421, O-H in O 496
  formed: C-O in OCc1cc[nH]n1 351, F-H in F 570

CC(C)(F)CF + ClCl → CCl + CC(F)(Cl)CF: ΔH -80 kJ/mol
  broken: C-C in CC(C)(F)CF 388, Cl-Cl in ClCl 242
  formed: C-Cl in CCl 350, C-Cl in CC(F)(Cl)CF 360